Bond dissociation enthalpies, computed (gas phase, 298.15 K, some bonds left out, from a machine-learned potential, ±0.02 eV)

C1=CC1:

| bond | radicals formed | bond dissociation enthalpy (eV) |
| --- | --- | --- |
| C-H | [C]1=CC1 + hydrogen atom ([H]) | 4.729 |
| C-H | [CH]1C=C1 + hydrogen atom ([H]) | 4.341 |

C=CC=CC(C=O)CO:

| bond | radicals formed | bond dissociation enthalpy (eV) |
| --- | --- | --- |
| C-C | vinyl radical ([CH]=C) + [CH]=CC(C=O)CO | 4.982 |
| C-C | [CH]=CC=C + O=C[CH]CO | 3.998 |
| C-C | C=CC=C[CH]CO + formyl radical ([CH]=O) | 2.798 |
| C-C | C=CC=C[CH]C=O + [CH2]O | 2.751 |
| C-O | [CH2]C(C=O)C=CC=C + hydroxyl radical ([OH]) | 4.137 |
| C-H | [CH]=CC=CC(C=O)CO + hydrogen atom ([H]) | 4.854 |
| C-H | C=[C]C=CC(C=O)CO + hydrogen atom ([H]) | 4.341 |
| C-H | C=C[C]=CC(C=O)CO + hydrogen atom ([H]) | 4.377 |
| C-H | C=CC=[C]C(C=O)CO + hydrogen atom ([H]) | 4.698 |
| C-H | C=CC=C[C](C=O)CO + hydrogen atom ([H]) | 3.158 |
| C-H | C=CC=CC([C]=O)CO + hydrogen atom ([H]) | 3.883 |
| C-H | C=CC=CC([CH]O)C=O + hydrogen atom ([H]) | 4.079 |
| O-H | C=CC=CC(C=O)C[O] + hydrogen atom ([H]) | 4.623 |

CC1CCCO1:

| bond | radicals formed | bond dissociation enthalpy (eV) |
| --- | --- | --- |
| C-C | methyl radical ([CH3]) + [CH]1CCCO1 | 3.729 |
| C-H | [CH2]C1CCCO1 + hydrogen atom ([H]) | 4.470 |
| C-H | C[C]1CCCO1 + hydrogen atom ([H]) | 4.018 |
| C-H | CC1[CH]CCO1 + hydrogen atom ([H]) | 4.260 |
| C-H | CC1C[CH]CO1 + hydrogen atom ([H]) | 4.240 |
| C-H | CC1CC[CH]O1 + hydrogen atom ([H]) | 4.045 |

CON1CCC(S)C1:

| bond | radicals formed | bond dissociation enthalpy (eV) |
| --- | --- | --- |
| C-O | methyl radical ([CH3]) + [O]N1CCC(S)C1 | 2.312 |
| N-O | methoxy radical (C[O]) + SC1CC[N]C1 | 2.259 |
| C-S | CON1C[CH]CC1 + sulfanyl radical ([SH]) | 3.154 |
| C-H | [CH2]ON1CCC(S)C1 + hydrogen atom ([H]) | 4.186 |
| C-H | CON1[CH]CC(S)C1 + hydrogen atom ([H]) | 4.056 |
| C-H | CON1C[CH]C(S)C1 + hydrogen atom ([H]) | 4.206 |
| C-H | CON1CC[C](S)C1 + hydrogen atom ([H]) | 4.009 |
| S-H | CON1CCC([S])C1 + hydrogen atom ([H]) | 3.777 |
| C-H | CON1[CH]C(S)CC1 + hydrogen atom ([H]) | 4.048 |

CSN1CC1C1CC1:

| bond | radicals formed | bond dissociation enthalpy (eV) |
| --- | --- | --- |
| C-S | methyl radical ([CH3]) + [S]N1CC1C1CC1 | 2.832 |
| N-S | C[S] + C1CC1C1C[N]1 | 2.572 |
| C-C | CSN1[CH]C1 + [CH]1CC1 | 4.538 |
| C-H | [CH2]SN1CC1C1CC1 + hydrogen atom ([H]) | 4.050 |
| C-H | CSN1[CH]C1C1CC1 + hydrogen atom ([H]) | 4.488 |
| C-H | CSN1C[C]1C1CC1 + hydrogen atom ([H]) | 4.386 |
| C-H | CSN1CC1[C]1CC1 + hydrogen atom ([H]) | 4.565 |
| C-H | CSN1CC1C1[CH]C1 + hydrogen atom ([H]) | 4.724 |

OCCC1C=COC=C1:

| bond | radicals formed | bond dissociation enthalpy (eV) |
| --- | --- | --- |
| C-O | hydroxyl radical ([OH]) + [CH2]CC1C=COC=C1 | 4.087 |
| C-C | [CH2]O + [CH2]C1C=COC=C1 | 3.791 |
| C-C | [CH2]CO + [CH]1C=COC=C1 | 2.789 |
| O-H | [O]CCC1C=COC=C1 + hydrogen atom ([H]) | 4.566 |
| C-H | O[CH]CC1C=COC=C1 + hydrogen atom ([H]) | 4.101 |
| C-H | OC[CH]C1C=COC=C1 + hydrogen atom ([H]) | 4.333 |
| C-H | OCC[C]1C=COC=C1 + hydrogen atom ([H]) | 3.175 |
| C-H | OCCC1[C]=COC=C1 + hydrogen atom ([H]) | 4.898 |
| C-H | OCCC1C=[C]OC=C1 + hydrogen atom ([H]) | 4.923 |

OCC1CCCC1Br:

| bond | radicals formed | bond dissociation enthalpy (eV) |
| --- | --- | --- |
| C-O | hydroxyl radical ([OH]) + [CH2]C1CCCC1Br | 4.135 |
| C-C | [CH2]O + BrC1[CH]CCC1 | 3.524 |
| C-Br | OCC1[CH]CCC1 + bromine atom ([Br]) | 3.055 |
| O-H | [O]CC1CCCC1Br + hydrogen atom ([H]) | 4.588 |
| C-H | O[CH]C1CCCC1Br + hydrogen atom ([H]) | 4.144 |
| C-H | OCC1[CH]CCC1Br + hydrogen atom ([H]) | 4.211 |
| C-H | OCC1C[CH]CC1Br + hydrogen atom ([H]) | 4.209 |
| C-H | OCC1CC[CH]C1Br + hydrogen atom ([H]) | 4.059 |
| C-H | OCC1CCC[C]1Br + hydrogen atom ([H]) | 4.194 |

N#CCCCCCC=O:

| bond | radicals formed | bond dissociation enthalpy (eV) |
| --- | --- | --- |
| C-C | [C]#N + [CH2]CCCCC=O | 5.271 |
| C-C | [CH2]C#N + [CH2]CCCC=O | 3.627 |
| C-C | [CH2]CC#N + [CH2]CCC=O | 3.934 |
| C-C | [CH2]CCC#N + [CH2]CC=O | 3.875 |
| C-C | [CH2]CCCC#N + [CH2]C=O | 3.579 |
| C-C | [CH2]CCCCC#N + formyl radical ([CH]=O) | 3.635 |
| C-H | N#C[CH]CCCCC=O + hydrogen atom ([H]) | 4.004 |
| C-H | N#CC[CH]CCCC=O + hydrogen atom ([H]) | 4.325 |
| C-H | N#CCC[CH]CCC=O + hydrogen atom ([H]) | 4.309 |
| C-H | N#CCCC[CH]CC=O + hydrogen atom ([H]) | 4.278 |
| C-H | N#CCCCC[CH]C=O + hydrogen atom ([H]) | 3.878 |
| C-H | N#CCCCCC[C]=O + hydrogen atom ([H]) | 3.879 |